**Conformers (calculated, gas phase, atoms numbered as in the SMILES, hydrogens last, ±0.4 kJ/mol)**

CC(=O)O[C@@H](CC#N)C(C)C:

| conformer | shape | energy above the lowest (kJ/mol) |
| --- | --- | --- |
| 1 | C1-C2-O4-C5 180°; C2-O4-C5-C6 78°; O4-C5-C6-C7 66°; O4-C5-C9-C10 -176° | 0.00 |
| 2 | C1-C2-O4-C5 178°; C2-O4-C5-C6 81°; O4-C5-C6-C7 176°; O4-C5-C9-C10 64° | 2.29 |
| 3 | C1-C2-O4-C5 -178°; C2-O4-C5-C6 151°; O4-C5-C6-C7 -64°; O4-C5-C9-C10 -64° | 5.28 |
| 4 | C1-C2-O4-C5 -176°; C2-O4-C5-C6 128°; O4-C5-C6-C7 -63°; O4-C5-C9-C10 -60° | 6.03 |
| 5 | C1-C2-O4-C5 178°; C2-O4-C5-C6 80°; O4-C5-C6-C7 -160°; O4-C5-C9-C10 -174° | 8.09 |

CC(=O)O[C@@H](CC#N)C(F)F:

| conformer | shape | energy above the lowest (kJ/mol) |
| --- | --- | --- |
| 1 | C1-C2-O4-C5 179°; C2-O4-C5-C6 80°; O4-C5-C6-C7 58°; O4-C5-C9-F10 -177° | 0.00 |
| 2 | C1-C2-O4-C5 177°; C2-O4-C5-C6 84°; O4-C5-C6-C7 180°; O4-C5-C9-F10 59° | 5.02 |
| 3 | C1-C2-O4-C5 -175°; C2-O4-C5-C6 72°; O4-C5-C6-C7 37°; O4-C5-C9-F10 -71° | 6.12 |
| 4 | C1-C2-O4-C5 175°; C2-O4-C5-C6 131°; O4-C5-C6-C7 179°; O4-C5-C9-F10 56° | 7.21 |

CC(=O)O[C@@H](CC#N)C1CC1:

| conformer | shape | energy above the lowest (kJ/mol) |
| --- | --- | --- |
| 1 | C1-C2-O4-C5 -179°; C2-O4-C5-C6 77°; O4-C5-C6-C7 61°; O4-C5-C9-C10 85° | 0.00 |
| 2 | C1-C2-O4-C5 -178°; C2-O4-C5-C6 143°; O4-C5-C6-C7 -61°; O4-C5-C9-C10 85° | 1.55 |
| 3 | C1-C2-O4-C5 178°; C2-O4-C5-C6 81°; O4-C5-C6-C7 -178°; O4-C5-C9-C10 83° | 2.00 |
| 4 | C1-C2-O4-C5 178°; C2-O4-C5-C6 81°; O4-C5-C6-C7 180°; O4-C5-C9-C10 -36° | 4.46 |
| 5 | C1-C2-O4-C5 -178°; C2-O4-C5-C6 136°; O4-C5-C6-C7 -61°; O4-C5-C9-C10 34° | 6.64 |

CC(=O)O[C@@H](CC#N)CCCO:

| conformer | shape | energy above the lowest (kJ/mol) |
| --- | --- | --- |
| 1 | C1-C2-O4-C5 -179°; C2-O4-C5-C6 78°; O4-C5-C6-C7 60°; O4-C5-C9-C10 59°; C5-C9-C10-C11 54° | 0.00 |
| 2 | C1-C2-O4-C5 179°; C2-O4-C5-C6 154°; O4-C5-C6-C7 68°; O4-C5-C9-C10 -176°; C5-C9-C10-C11 -61° | 0.07 |
| 3 | C1-C2-O4-C5 180°; C2-O4-C5-C6 78°; O4-C5-C6-C7 62°; O4-C5-C9-C10 66°; C5-C9-C10-C11 179° | 5.18 |
| 4 | C1-C2-O4-C5 180°; C2-O4-C5-C6 77°; O4-C5-C6-C7 66°; O4-C5-C9-C10 179°; C5-C9-C10-C11 -175° | 5.34 |
| 5 | C1-C2-O4-C5 178°; C2-O4-C5-C6 81°; O4-C5-C6-C7 179°; O4-C5-C9-C10 63°; C5-C9-C10-C11 179° | 5.97 |

CC(=O)O[C@@H](CC#N)COc1ccccc1:

| conformer | shape | energy above the lowest (kJ/mol) |
| --- | --- | --- |
| 1 | C1-C2-O4-C5 180°; C2-O4-C5-C6 76°; O4-C5-C6-C7 56°; O4-C5-C9-O10 178°; C5-C9-O10-C11 180° | 0.00 |
| 2 | C1-C2-O4-C5 -177°; C2-O4-C5-C6 156°; O4-C5-C6-C7 -64°; O4-C5-C9-O10 -178°; C5-C9-O10-C11 -78° | 0.69 |
| 3 | C1-C2-O4-C5 179°; C2-O4-C5-C6 159°; O4-C5-C6-C7 -177°; O4-C5-C9-O10 -65°; C5-C9-O10-C11 178° | 2.50 |
| 4 | C1-C2-O4-C5 180°; C2-O4-C5-C6 80°; O4-C5-C6-C7 179°; O4-C5-C9-O10 -68°; C5-C9-O10-C11 178° | 2.56 |
| 5 | C1-C2-O4-C5 -176°; C2-O4-C5-C6 152°; O4-C5-C6-C7 -63°; O4-C5-C9-O10 -178°; C5-C9-O10-C11 -180° | 3.35 |

CC(=O)O[C@@H](CC#N)CS(C)(=O)=O:

| conformer | shape | energy above the lowest (kJ/mol) |
| --- | --- | --- |
| 1 | C1-C2-O4-C5 179°; C2-O4-C5-C6 161°; O4-C5-C6-C7 61°; O4-C5-C9-S10 155°; C5-C9-S10-C11 -77° | 0.00 |
| 2 | C1-C2-O4-C5 173°; C2-O4-C5-C6 167°; O4-C5-C6-C7 -179°; O4-C5-C9-S10 -44°; C5-C9-S10-C11 -169° | 1.44 |
| 3 | C1-C2-O4-C5 177°; C2-O4-C5-C6 78°; O4-C5-C6-C7 60°; O4-C5-C9-S10 65°; C5-C9-S10-C11 -87° | 1.97 |
| 4 | C1-C2-O4-C5 -179°; C2-O4-C5-C6 77°; O4-C5-C6-C7 59°; O4-C5-C9-S10 163°; C5-C9-S10-C11 -180° | 3.00 |
| 5 | C1-C2-O4-C5 -175°; C2-O4-C5-C6 157°; O4-C5-C6-C7 -59°; O4-C5-C9-S10 -179°; C5-C9-S10-C11 -161° | 7.13 |